Computed positions (Å), a relaxed molecule. Atoms in the order of the SMILES, hydrogens last

atom x y z
F1 -1.80 0.83 -2.97
C2 -0.86 1.66 -2.51
F3 -1.38 2.89 -2.52
F4 0.14 1.65 -3.40
C5 -0.38 1.26 -1.14
C6 0.12 2.23 -0.28
C7 0.60 1.83 0.96
C8 0.58 0.50 1.34
C9 0.09 -0.48 0.47
C10 0.05 -1.91 0.81
C11 0.69 -2.47 1.84
S12 0.68 -4.16 2.28
C13 -0.40 -0.08 -0.77
H14 0.13 3.27 -0.57
H15 0.98 2.58 1.65
H16 0.94 0.22 2.32
H17 -0.54 -2.54 0.15
H18 1.31 -1.89 2.51
H19 -0.14 -4.57 1.30
H20 -0.80 -0.82 -1.46

Bonds of each atom but hydrogen, with their lengths:
F1: C2 1.34
C2: F1 1.34, F3 1.34, F4 1.34, C5 1.51
F3: C2 1.34
F4: C2 1.34
C5: C2 1.51, C6 1.39, C13 1.39
C6: C5 1.39, C7 1.39, H14 1.08
C7: C6 1.39, C8 1.38, H15 1.09
C8: C7 1.38, C9 1.40, H16 1.08
C9: C8 1.40, C10 1.47, C13 1.39
C10: C9 1.47, C11 1.34, H17 1.09
C11: C10 1.34, S12 1.75, H18 1.08
S12: C11 1.75, H19 1.34
C13: C5 1.39, C9 1.39, H20 1.09

Double bond: C10=C11
Aromatic bonds: C5:C6, C5:C13, C6:C7, C7:C8, C8:C9, C9:C13

SMILES: FC(F)(F)c1cccc(/C=C/S)c1